Proton affinities of CSCC(C)COC(C)=O, calculated (isolated molecules, 298.15 K, from a machine-learned potential, ±0.5 kcal/mol)

ion formed: atom; proton affinity (kcal/mol)
CSCC(C)COC(C)=[OH+]: O; 211.7
C[SH+]CC(C)COC(C)=O: S; 205.0